**Calculated bond dissociation enthalpies (gas phase, 298.15 K, ±0.5 kcal/mol)**

**O=C(O)CNC(=O)NCC(=O)O**

bond: radicals formed | bond dissociation enthalpy (kcal/mol)
C-H: O=C(O)[CH]NC(=O)NCC(=O)O + hydrogen atom, [H] | 84.7
C-C: O=[C]O + [CH2]NC(=O)NCC(=O)O | 86.2
C-N: [CH2]C(=O)O + [NH]C(=O)NCC(=O)O | 87.2
C-N: [NH]CC(=O)O + O=[C]NCC(=O)O | 95.0
N-H: O=C(O)C[N]C(=O)NCC(=O)O + hydrogen atom, [H] | 104.6
C-O: O=[C]CNC(=O)NCC(=O)O + hydroxyl radical, [OH] | 109.6
O-H: [O]C(=O)CNC(=O)NCC(=O)O + hydrogen atom, [H] | 110.6

**OCC1CCCC(S)O1**

C-S: OCC1CCC[CH]O1 + sulfanyl radical, [SH] | 72.7
C-C: [CH2]O + SC1CCC[CH]O1 | 87.2
S-H: OCC1CCCC([S])O1 + hydrogen atom, [H] | 87.5
C-H: OCC1CCC[C](S)O1 + hydrogen atom, [H] | 93.6
C-H: O[CH]C1CCCC(S)O1 + hydrogen atom, [H] | 96.0
C-O: hydroxyl radical, [OH] + [CH2]C1CCCC(S)O1 | 96.3
C-H: OC[C]1CCCC(S)O1 + hydrogen atom, [H] | 96.9
C-H: OCC1CC[CH]C(S)O1 + hydrogen atom, [H] | 99.0
C-H: OCC1C[CH]CC(S)O1 + hydrogen atom, [H] | 99.2
C-H: OCC1[CH]CCC(S)O1 + hydrogen atom, [H] | 100.4
O-H: [O]CC1CCCC(S)O1 + hydrogen atom, [H] | 107.1

**CCOC1CCC1C#N**

C-O: ethyl radical, [CH2]C + N#CC1CCC1[O] | 86.3
C-C: methyl radical, [CH3] + [CH2]OC1CCC1C#N | 88.4
C-O: CC[O] + N#CC1[CH]CC1 | 91.3
C-H: CCOC1CC[C]1C#N + hydrogen atom, [H] | 94.5
C-H: C[CH]OC1CCC1C#N + hydrogen atom, [H] | 95.7
C-H: CCO[C]1CCC1C#N + hydrogen atom, [H] | 97.1
C-H: CCOC1C[CH]C1C#N + hydrogen atom, [H] | 102.0
C-H: CCOC1[CH]CC1C#N + hydrogen atom, [H] | 102.1
C-H: [CH2]COC1CCC1C#N + hydrogen atom, [H] | 102.7
C-C: CCOC1[CH]CC1 + [C]#N | 123.9

**O=C(NCF)c1cccc(C(F)(F)F)c1**

C-N: O=[C]c1cccc(C(F)(F)F)c1 + [NH]CF | 95.3
C-H: O=C(N[CH]F)c1cccc(C(F)(F)F)c1 + hydrogen atom, [H] | 98.6
C-N: [NH]C(=O)c1cccc(C(F)(F)F)c1 + [CH2]F | 99.3
C-C: O=[C]NCF + FC(F)(F)c1c[c]ccc1 | 101.3
N-H: O=C([N]CF)c1cccc(C(F)(F)F)c1 + hydrogen atom, [H] | 108.3
C-F: [CH2]NC(=O)c1cccc(C(F)(F)F)c1 + fluorine atom, [F] | 108.3
C-C: O=C(NCF)c1c[c]ccc1 + F[C](F)F | 110.0
C-H: O=C(NCF)c1[c]ccc(C(F)(F)F)c1 + hydrogen atom, [H] | 111.4
C-H: O=C(NCF)c1[c]c(C(F)(F)F)ccc1 + hydrogen atom, [H] | 112.0
C-H: O=C(NCF)c1c[c]cc(C(F)(F)F)c1 + hydrogen atom, [H] | 113.6
C-H: O=C(NCF)c1cc[c]c(C(F)(F)F)c1 + hydrogen atom, [H] | 114.5
C-F: O=C(NCF)c1cccc([C](F)F)c1 + fluorine atom, [F] | 121.1

**NC1C=CCCC1**

C-N: amino radical, [NH2] + [CH]1C=CCCC1 | 70.6
C-H: N[C]1C=CCCC1 + hydrogen atom, [H] | 76.8
C-H: NC1C=C[CH]CC1 + hydrogen atom, [H] | 83.7
C-H: NC1C=CC[CH]C1 + hydrogen atom, [H] | 98.7
C-H: NC1[CH]CCC=C1 + hydrogen atom, [H] | 99.2
N-H: [NH]C1C=CCCC1 + hydrogen atom, [H] | 99.8
C-H: NC1C=[C]CCC1 + hydrogen atom, [H] | 108.6
C-H: NC1[C]=CCCC1 + hydrogen atom, [H] | 109.5

**O=P(O)(O)c1ccc(Br)cc1**

C-Br: O=P(O)(O)c1cc[c]cc1 + bromine atom, [Br] | 81.9
C-P: O=[P](O)O + Brc1cc[c]cc1 | 103.2
C-H: O=P(O)(O)c1c[c]c(Br)cc1 + hydrogen atom, [H] | 114.3
C-H: O=P(O)(O)c1[c]cc(Br)cc1 + hydrogen atom, [H] | 114.5
O-H: [O]P(=O)(O)c1ccc(Br)cc1 + hydrogen atom, [H] | 114.8
O-P: O=[P](O)c1ccc(Br)cc1 + hydroxyl radical, [OH] | 120.2

**COc1cc2cccc(Br)c2[nH]1**

C-O: methyl radical, [CH3] + [O]c1cc2cccc(Br)c2[nH]1 | 49.7
C-Br: COc1cc2ccc[c]c2[nH]1 + bromine atom, [Br] | 84.5
N-H: COC1=Cc2cccc(Br)c2[N]1 + hydrogen atom, [H] | 86.0
C-H: [CH2]Oc1cc2cccc(Br)c2[nH]1 + hydrogen atom, [H] | 99.2
C-O: methoxy radical, C[O] + Brc1cccc2c[c][nH]c12 | 109.4
C-H: COc1cc2c[c]cc(Br)c2[nH]1 + hydrogen atom, [H] | 113.0
C-H: COc1cc2[c]ccc(Br)c2[nH]1 + hydrogen atom, [H] | 113.6
C-H: COc1cc2cc[c]c(Br)c2[nH]1 + hydrogen atom, [H] | 114.4
C-H: COc1[c]c2cccc(Br)c2[nH]1 + hydrogen atom, [H] | 120.7

**CC1CCCC(C(C)C)C1**

C-C: CC1C[CH]CCC1 + isopropyl radical, C[CH]C | 85.3
C-C: C[CH]C1CCCC(C)C1 + methyl radical, [CH3] | 86.8
C-C: methyl radical, [CH3] + CC(C)C1C[CH]CCC1 | 89.1
C-H: C[C](C)C1CCCC(C)C1 + hydrogen atom, [H] | 96.3
C-H: CC1CCC[C](C(C)C)C1 + hydrogen atom, [H] | 96.8
C-H: C[C]1CCCC(C(C)C)C1 + hydrogen atom, [H] | 97.0
C-H: CC1CC[CH]C(C(C)C)C1 + hydrogen atom, [H] | 98.7
C-H: CC1C[CH]CC(C(C)C)C1 + hydrogen atom, [H] | 98.7
C-H: CC1[CH]C(C(C)C)CCC1 + hydrogen atom, [H] | 98.9
C-H: CC1[CH]CCC(C(C)C)C1 + hydrogen atom, [H] | 99.2
C-H: [CH2]C(C)C1CCCC(C)C1 + hydrogen atom, [H] | 101.1
C-H: [CH2]C1CCCC(C(C)C)C1 + hydrogen atom, [H] | 101.7